Computed bond dissociation enthalpies (isolated molecules, 298.15 K, some bonds left out, ±0.5 kcal/mol):

**OCCC1CCCC1F**

bond	radicals formed	bond dissociation enthalpy (kcal/mol)
C-C	[CH2]O + [CH2]C1CCCC1F	86.8
C-C	[CH2]CO + FC1[CH]CCC1	87.2
C-H	OCC[C]1CCCC1F + hydrogen atom ([H])	93.0
C-H	O[CH]CC1CCCC1F + hydrogen atom ([H])	93.8
C-O	hydroxyl radical ([OH]) + [CH2]CC1CCCC1F	94.5
C-H	OCCC1C[CH]CC1F + hydrogen atom ([H])	96.6
C-H	OCCC1[CH]CCC1F + hydrogen atom ([H])	96.7
C-H	OCCC1CC[CH]C1F + hydrogen atom ([H])	96.9
C-H	OCCC1CCC[C]1F + hydrogen atom ([H])	98.3
C-H	OC[CH]C1CCCC1F + hydrogen atom ([H])	99.3
O-H	[O]CCC1CCCC1F + hydrogen atom ([H])	104.8
C-F	OCCC1[CH]CCC1 + fluorine atom ([F])	113.6

**CC(=O)CC(c1ccccc1)C1CCC1**

bond	radicals formed	bond dissociation enthalpy (kcal/mol)
C-C	[CH2]C(C)=O + [CH](c1ccccc1)C1CCC1	72.1
C-C	CC(=O)C[CH]c1ccccc1 + [CH]1CCC1	79.0
C-C	acetyl radical (C[C]=O) + [CH2]C(c1ccccc1)C1CCC1	84.2
C-C	methyl radical ([CH3]) + O=[C]CC(c1ccccc1)C1CCC1	84.8
C-H	CC(=O)C[C](c1ccccc1)C1CCC1 + hydrogen atom ([H])	89.1
C-H	CC(=O)[CH]C(c1ccccc1)C1CCC1 + hydrogen atom ([H])	92.1
C-H	[CH2]C(=O)CC(c1ccccc1)C1CCC1 + hydrogen atom ([H])	96.2
C-H	CC(=O)CC([C]1CCC1)c1ccccc1 + hydrogen atom ([H])	98.4
C-H	CC(=O)CC(c1ccccc1)C1C[CH]C1 + hydrogen atom ([H])	100.0
C-H	CC(=O)CC(c1ccccc1)C1[CH]CC1 + hydrogen atom ([H])	100.5
C-C	CC(=O)C[CH]C1CCC1 + phenyl radical ([c]1ccccc1)	102.2
C-H	CC(=O)CC(c1[c]cccc1)C1CCC1 + hydrogen atom ([H])	111.8
C-H	CC(=O)CC(c1c[c]ccc1)C1CCC1 + hydrogen atom ([H])	112.4
C-H	CC(=O)CC(c1cc[c]cc1)C1CCC1 + hydrogen atom ([H])	112.9

**OOCc1ccc(C(F)(F)F)cc1**

bond	radicals formed	bond dissociation enthalpy (kcal/mol)
O-O	hydroxyl radical ([OH]) + [O]Cc1ccc(C(F)(F)F)cc1	44.4
C-O	[O]O + [CH2]c1ccc(C(F)(F)F)cc1	57.2
O-H	[O]OCc1ccc(C(F)(F)F)cc1 + hydrogen atom ([H])	86.7
C-C	OOCc1cc[c]cc1 + F[C](F)F	110.3
C-H	OOCc1[c]cc(C(F)(F)F)cc1 + hydrogen atom ([H])	113.6
C-H	OOCc1c[c]c(C(F)(F)F)cc1 + hydrogen atom ([H])	114.3
C-F	OOCc1ccc([C](F)F)cc1 + fluorine atom ([F])	118.9

**N#Cc1ncccc1Cl**

bond	radicals formed	bond dissociation enthalpy (kcal/mol)
C-Cl	N#Cc1[c]cccn1 + chlorine atom ([Cl])	95.9
C-H	N#Cc1n[c]ccc1Cl + hydrogen atom ([H])	109.0
C-H	N#Cc1nc[c]cc1Cl + hydrogen atom ([H])	113.8
C-H	N#Cc1ncc[c]c1Cl + hydrogen atom ([H])	114.6
C-C	[C]#N + Clc1[c]nccc1	125.2